# Conformers (computed, isolated molecules, atoms numbered as in the SMILES, hydrogens last, from a machine-learned potential, ±0.4 kJ/mol)

## COCC/C(=N\CC1CCC1)OC

conformer: shape | energy above the lowest (kJ/mol)
1: C1-O2-C3-C4 177°; O2-C3-C4-C5 -64°; C3-C4-C5-N6 105°; C5-N6-C7-C8 -173°; N6-C7-C8-C9 -53° | 0.00
2: C1-O2-C3-C4 -179°; O2-C3-C4-C5 -180°; C3-C4-C5-N6 85°; C5-N6-C7-C8 115°; N6-C7-C8-C9 -176° | 1.65
3: C1-O2-C3-C4 -175°; O2-C3-C4-C5 63°; C3-C4-C5-N6 -108°; C5-N6-C7-C8 -178°; N6-C7-C8-C9 67° | 1.72
4: C1-O2-C3-C4 179°; O2-C3-C4-C5 179°; C3-C4-C5-N6 83°; C5-N6-C7-C8 122°; N6-C7-C8-C9 50° | 2.21
5: C1-O2-C3-C4 -179°; O2-C3-C4-C5 -177°; C3-C4-C5-N6 94°; C5-N6-C7-C8 -174°; N6-C7-C8-C9 -172° | 3.87

## COCC/C(=N\CC=O)OC

1: C1-O2-C3-C4 -180°; O2-C3-C4-C5 -64°; C3-C4-C5-N6 88°; C5-N6-C7-C8 -103°; N6-C7-C8-O9 177° | 0.00
2: C1-O2-C3-C4 177°; O2-C3-C4-C5 -64°; C3-C4-C5-N6 101°; C5-N6-C7-C8 179°; N6-C7-C8-O9 -160° | 3.19
3: C1-O2-C3-C4 -86°; O2-C3-C4-C5 -67°; C3-C4-C5-N6 90°; C5-N6-C7-C8 -103°; N6-C7-C8-O9 171° | 4.16
4: C1-O2-C3-C4 174°; O2-C3-C4-C5 -94°; C3-C4-C5-N6 76°; C5-N6-C7-C8 -92°; N6-C7-C8-O9 6° | 4.80
5: C1-O2-C3-C4 -178°; O2-C3-C4-C5 -178°; C3-C4-C5-N6 95°; C5-N6-C7-C8 78°; N6-C7-C8-O9 -15° | 8.55

## COCC/C(=N/CCC(=O)O)OC

1: C1-O2-C3-C4 -174°; O2-C3-C4-C5 62°; C3-C4-C5-N6 77°; C5-N6-C7-C8 -178°; N6-C7-C8-C9 -59°; hydrogen bond O11-H···N6 1.78 Å | 0.00
2: C1-O2-C3-C4 -177°; O2-C3-C4-C5 69°; C3-C4-C5-N6 6°; C5-N6-C7-C8 -180°; N6-C7-C8-C9 -60°; hydrogen bond O11-H···N6 1.80 Å | 0.69
3: C1-O2-C3-C4 -173°; O2-C3-C4-C5 60°; C3-C4-C5-N6 77°; C5-N6-C7-C8 99°; N6-C7-C8-C9 59°; hydrogen bond O11-H···N6 1.76 Å | 3.51
4: C1-O2-C3-C4 -168°; O2-C3-C4-C5 66°; C3-C4-C5-N6 79°; C5-N6-C7-C8 81°; N6-C7-C8-C9 51° | 4.90
5: C1-O2-C3-C4 179°; O2-C3-C4-C5 -179°; C3-C4-C5-N6 -2°; C5-N6-C7-C8 -177°; N6-C7-C8-C9 66° | 7.09